Electron affinities of radicals, calculated (isolated molecules, 298.15 K, from a machine-learned potential, ±0.5 kcal/mol)

| radical | anion | electron affinity (kcal/mol) |
| --- | --- | --- |
| C=CC[N]S(=O)(=O)c1cccc(OC(C)=O)c1 | C=CC[N-]S(=O)(=O)c1cccc(OC(C)=O)c1 | 76.3 |
| [CH2]C(=O)Oc1cccc(S(=O)(=O)NCC=C)c1 | C=CCNS(=O)(=O)c1cccc(OC([CH2-])=O)c1 | 62.8 |
| NC(C[S])[N+](=O)[O-] | NC(C[S-])[N+](=O)[O-] | 62.5 |
| COB([O])c1c(C#N)n[nH]c1N | COB([O-])c1c(C#N)n[nH]c1N | 84.5 |
| COB(O)C1=C(N)[N]N=C1C#N | COB(O)c1c(C#N)n[n-]c1N | 72.1 |
| COB(O)c1c(C#N)n[nH]c1[NH] | COB(O)c1c(C#N)n[nH]c1[NH-] | 59.2 |
| [NH]C1CC(=O)N(O)C1 | [NH-]C1CC(=O)N(O)C1 | 36.1 |
| NC1[CH]C(=O)N(O)C1 | NC1[CH-]C(=O)N(O)C1 | 49.5 |
| NC1CC(=O)N([O])C1 | NC1CC(=O)N([O-])C1 | 39.3 |
| [NH]CC1CCC(CCl)CC1 | [NH-]CC1CCC(CCl)CC1 | 20.6 |